# Computed reaction enthalpies from bond strengths (isolated molecules, 298.15 K, bond dissociation enthalpies in kJ/mol, from a machine-learned potential, ±2 kJ/mol)

C=Cc1cc(C2CC2)cc(SC)n1 + hydrogen chloride (Cl) → C=Cc1cc(C2CC2)cc(SCCl)n1 + hydrogen ([H][H]); broken C-H in C=Cc1cc(C2CC2)cc(SC)n1 395.6, Cl-H in hydrogen chloride (Cl) 431.1; formed C-Cl in C=Cc1cc(C2CC2)cc(SCCl)n1 317.1, H-H in hydrogen ([H][H]) 435.4; ΔH 826.7 - 752.5 = 74.2 kJ/mol